Calculated conformers of CSc1nc[nH]c1N(C)CCl (gas phase, atoms numbered as in the SMILES, hydrogens last, from a machine-learned potential, ±0.1 kcal/mol)

| conformer | shape | ΔE (kcal/mol) |
| --- | --- | --- |
| 1 | C1-S2-C3-N4 -37°; N6-C7-N8-C9 100°; C7-N8-C10-Cl11 74° | 0.00 |
| 2 | C1-S2-C3-N4 0°; N6-C7-N8-C9 -90°; C7-N8-C10-Cl11 -74° | 0.03 |
| 3 | C1-S2-C3-N4 34°; N6-C7-N8-C9 90°; C7-N8-C10-Cl11 75° | 0.19 |
| 4 | C1-S2-C3-N4 -119°; N6-C7-N8-C9 67°; C7-N8-C10-Cl11 74° | 2.31 |